Reaction enthalpies from bond strengths, calculated (isolated molecules, 298.15 K, bond dissociation enthalpies in kJ/mol, from a machine-learned potential, ±2 kJ/mol)

N#CC1CCCC(F)N1 + chloromethane (CCl) -> acetonitrile (CC#N) + FC1CCCC(Cl)N1
Broken: C-C in N#CC1CCCC(F)N1 451.6, C-Cl in chloromethane (CCl) 349.7
Formed: C-C in acetonitrile (CC#N) 511.7, C-Cl in FC1CCCC(Cl)N1 340.7
ΔH = 801.3 - 852.4 = -51.1 kJ/mol